**Computed conformers of NC[C@@H](F)Cc1ccccc1 (isolated molecules, atoms numbered as in the SMILES, hydrogens last, from a machine-learned potential, ±0.004 eV)**

conformer: shape, relative energy (eV)
1: H12-N1-C2-C3 -179°; N1-C2-C3-F4 -64°; C2-C3-C5-C6 65°; C3-C5-C6-C7 83°, 0.000
2: H12-N1-C2-C3 65°; N1-C2-C3-F4 58°; C2-C3-C5-C6 67°; C3-C5-C6-C7 76°, 0.028
3: H12-N1-C2-C3 52°; N1-C2-C3-F4 -59°; C2-C3-C5-C6 69°; C3-C5-C6-C7 77°, 0.042
4: H12-N1-C2-C3 62°; N1-C2-C3-F4 58°; C2-C3-C5-C6 176°; C3-C5-C6-C7 81°, 0.046
5: H12-N1-C2-C3 -63°; N1-C2-C3-F4 60°; C2-C3-C5-C6 174°; C3-C5-C6-C7 -105°, 0.055